Enthalpies of isomers, computed (isolated molecules, 298.15 K, from a machine-learned potential, ±0.01 eV):

C11H9ClO2

{"isomer": "C=C/C=C(/Oc1ccccc1)C(=O)Cl", "delta_h_relative_to_the_lowest_isomer_listed_ev": 0.103}
{"isomer": "C=C/C=C(\\Oc1ccccc1)C(=O)Cl", "delta_h_relative_to_the_lowest_isomer_listed_ev": 0.000}

C9H14O4

{"isomer": "CO[C@H]1C[C@@H](OC(C)=O)CCC1=O", "delta_h_relative_to_the_lowest_isomer_listed_ev": 0.026}
{"isomer": "CO[C@H]1C[C@H](OC(C)=O)CCC1=O", "delta_h_relative_to_the_lowest_isomer_listed_ev": 0.000}

C5H8BFN4O4S

{"isomer": "O/N=C(/C[C@H](F)OCc1nnsn1)B(O)O", "delta_h_relative_to_the_lowest_isomer_listed_ev": 0.049}
{"isomer": "O/N=C(\\C[C@H](F)OCc1nnsn1)B(O)O", "delta_h_relative_to_the_lowest_isomer_listed_ev": 0.000}